Computed heats of reaction (gas phase, 298.15 K, ±0.03 eV)

| reaction | ΔH (eV) |
| --- | --- |
| CCOC(=O)c1cccc(CC)c1 + ClCl = CCOC(=O)c1ccc(Cl)c(CC)c1 + Cl | -1.298 |
| CCOC(=O)c1cccc(CC)c1 + O = CCO + CCc1cccc(C(=O)O)c1 | 0.210 |
| CCOC(=O)c1cccc(CC)c1 + ClCl = CCc1cccc(C(=O)OCCCl)c1 + Cl | -1.168 |
| CCOC(=O)c1cccc(CC)c1 + ClCl = CCOC(=O)c1cc(Cl)cc(CC)c1 + Cl | -1.269 |
| CCOC(=O)c1cccc(CC)c1 + O[N+](=O)[O-] = CCOC(=O)c1cc(CC)cc([N+](=O)[O-])c1 + O | -1.313 |
| CCOC(=O)c1cccc(CC)c1 + O[N+](=O)[O-] = CCOC(=O)c1ccc([N+](=O)[O-])c(CC)c1 + O | -1.189 |
| CCOC(=O)c1cccc(CC)c1 + ClCl = CCc1cccc(C(=O)OC(C)Cl)c1 + Cl | -1.329 |
| CCOC(=O)c1cccc(CC)c1 + C = CC + CCc1cccc(C(=O)OC)c1 | 0.245 |
| COC(=O)CP(C)c1snc(F)c1C(C)(C)CN + C = CN + COC(=O)CP(C)c1snc(F)c1C(C)(C)C | 0.220 |
| COC(=O)CP(C)c1snc(F)c1C(C)(C)CN + ClCl = CP(CC(=O)OCCl)c1snc(F)c1C(C)(C)CN + Cl | -1.093 |
| COC(=O)CP(C)c1snc(F)c1C(C)(C)CN + O = CO + CP(CC(=O)O)c1snc(F)c1C(C)(C)CN | 0.116 |
| COC(=O)CP(C)c1snc(F)c1C(C)(C)CN + ClCl = COC(=O)C(Cl)P(C)c1snc(F)c1C(C)(C)CN + Cl | -1.008 |
| COC(=O)CP(C)c1snc(F)c1C(C)(C)CN + C = COC(C)=O + CP(C)c1snc(F)c1C(C)(C)CN | 0.117 |
| CN(C)c1ncco1 + ClCl = CN(C)c1nc(Cl)co1 + Cl | -1.181 |
| CN(C)c1ncco1 + ClCl = CN(CCl)c1ncco1 + Cl | -1.379 |
| CN(C)c1ncco1 + O[N+](=O)[O-] = CN(C)c1ncc([N+](=O)[O-])o1 + O | -1.126 |
| CN(C)c1ncco1 + O[N+](=O)[O-] = CN(C)c1nc([N+](=O)[O-])co1 + O | -1.152 |
| CN(C)c1ncco1 + ClCl = CN(C)c1ncc(Cl)o1 + Cl | -1.105 |
| C=CC(OC=N)c1cccs1 + Cl = N=COC(CCCl)c1cccs1 | -0.686 |
| C=CC(OC=N)c1cccs1 + BrBr = N=COC(c1cccs1)C(Br)CBr | -1.273 |
| C=CC(OC=N)c1cccs1 + [H][H] = CCC(OC=N)c1cccs1 | -1.398 |
| C=CC(OC=N)c1cccs1 + O = N=COC(CCO)c1cccs1 | -0.448 |
| C=CC(OC=N)c1cccs1 + C=CC=C = N=COC(c1cccs1)C1CC=CCC1 | -1.817 |
| C=CC(OC=N)c1cccs1 + Br = CC(Br)C(OC=N)c1cccs1 | -0.860 |
| C=CC(OC=N)c1cccs1 + Br = N=COC(CCBr)c1cccs1 | -0.823 |
| C=CC(OC=N)c1cccs1 + Cl = CC(Cl)C(OC=N)c1cccs1 | -0.749 |